**Conformers, computed (isolated molecules, atoms numbered as in the SMILES, hydrogens last, ±0.4 kJ/mol)**

C#C[C@@H]1O[C@@H]1CC#N

{"conformer": "1", "shape": "O4-C5-C6-C7 -166°", "delta_e_kj_per_mol": 0.0}
{"conformer": "2", "shape": "O4-C5-C6-C7 82°", "delta_e_kj_per_mol": 2.4}

C#C[C@@H]1O[C@@H]1CC=C

{"conformer": "1", "shape": "O4-C5-C6-C7 -156°; C5-C6-C7-C8 -113°", "delta_e_kj_per_mol": 0.0}
{"conformer": "2", "shape": "O4-C5-C6-C7 73°; C5-C6-C7-C8 120°", "delta_e_kj_per_mol": 0.8}
{"conformer": "3", "shape": "O4-C5-C6-C7 -167°; C5-C6-C7-C8 116°", "delta_e_kj_per_mol": 2.0}
{"conformer": "4", "shape": "O4-C5-C6-C7 78°; C5-C6-C7-C8 -10°", "delta_e_kj_per_mol": 2.6}

C#C[C@@H]1O[C@H]1OC(C)=O

{"conformer": "1", "shape": "O4-C5-O6-C7 -96°; C5-O6-C7-C8 179°", "delta_e_kj_per_mol": 0.0}
{"conformer": "2", "shape": "O4-C5-O6-C7 171°; C5-O6-C7-C8 177°", "delta_e_kj_per_mol": 3.5}
{"conformer": "3", "shape": "O4-C5-O6-C7 55°; C5-O6-C7-C8 -172°", "delta_e_kj_per_mol": 11.7}
{"conformer": "4", "shape": "O4-C5-O6-C7 -76°; C5-O6-C7-C8 1°", "delta_e_kj_per_mol": 19.5}
{"conformer": "5", "shape": "O4-C5-O6-C7 162°; C5-O6-C7-C8 0°", "delta_e_kj_per_mol": 29.4}